Calculated tautomeric equilibria (gas phase, 298.15 K, from a machine-learned potential, ±0.4 kcal/mol)

| tautomer A | tautomer B | ΔH (A to B) (kcal/mol) | ΔG (A to B) (kcal/mol) |
| --- | --- | --- | --- |
| NCc1ccc(=O)[nH]c1 | NCc1ccc(O)nc1 | -0.1 | -0.2 |
| NCC1=NCC(=S)C=C1 | NCc1ccc(S)cn1 | -23.0 | -23.1 |
| N=c1ccc(Cl)c[nH]1 | Nc1ccc(Cl)cn1 | -15.3 | -15.2 |
| N=c1ccc(N)c[nH]1 | Nc1ccc(N)nc1 | -16.0 | -15.9 |
| N=c1ccc(O)c[nH]1 | Nc1ccc(O)cn1 | -16.6 | -16.4 |
| NC1=NCC(=O)C=C1 | Nc1ccc(O)cn1 | -14.1 | -13.5 |
| N=C1C=CC(=O)CN1 | Nc1ccc(O)cn1 | -16.3 | -15.9 |
| Nc1ccc(=S)[nH]c1 | Nc1ccc(S)nc1 | -3.6 | -4.0 |